## Isomers (computed, gas phase, 298.15 K)

### C10H10FN (±0.9 kJ/mol)

| isomer | relative enthalpy (kJ/mol) |
| --- | --- |
| C=C[C@H]1N[C@H]1c1ccc(F)cc1 | 0.0 |
| C=C[C@H]1N[C@@H]1c1ccc(F)cc1 | 0.6 |

### C10H10N6O2S2 (±4 kJ/mol)

| isomer | relative enthalpy (kJ/mol) |
| --- | --- |
| NS(=O)(=O)c1ncc(CSc2cnc3c(n2)CC3)nn1 | 0.0 |
| CSc1cncc(/N=N/c2nncc(S(C)(=O)=O)n2)c1 | 56.1 |

### C17H32BrN3O (±1.3 kJ/mol)

| isomer | relative enthalpy (kJ/mol) |
| --- | --- |
| CN[C@H]1C[C@](CC2CCCC2)(CN(C)C)[C@H](Br)C[C@@H]1/C=N\O | 0.0 |
| CN[C@H]1C[C@](CC2CCCC2)(CN(C)C)[C@@H](Br)C[C@H]1/C=N/O | 19.3 |
| CN[C@H]1C[C@](CC2CCCC2)(CN(C)C)[C@H](Br)C[C@@H]1/C=N/O | 19.9 |

### C6H12O3S (±0.8 kJ/mol)

| isomer | relative enthalpy (kJ/mol) |
| --- | --- |
| C[S@](=O)C[C@@H](CO)CC=O | 0.0 |
| C[S@](=O)C[C@H](CO)CC=O | 4.2 |

### C15H20 (±1 kJ/mol)

| isomer | relative enthalpy (kJ/mol) |
| --- | --- |
| C=C[C@@H]1CC[C@@H](c2ccc(C)cc2)CC1 | 0.0 |
| C=C[C@@H]1CC[C@H](c2ccc(C)cc2)CC1 | 7.0 |

### C4H6N4OS (±0.8 kJ/mol)

| isomer | relative enthalpy (kJ/mol) |
| --- | --- |
| N[C@H]1c2nsnc2[C@H]1NO | 0.0 |
| N[C@H]1c2nsnc2[C@@H]1NO | 4.2 |

### C7H7NO2 (±1.9 kJ/mol)

| isomer | relative enthalpy (kJ/mol) |
| --- | --- |
| COC(=O)C=C=CCC#N | 0.0 |
| CC(=O)OC=C=CCC#N | 3.9 |
| C#CCC(=O)/C=C/C(N)=O | 6.0 |
| N#C/C=C/C(=O)C[C@H]1CO1 | 39.9 |

### C14H15N3O2 (±1.2 kJ/mol)

| isomer | relative enthalpy (kJ/mol) |
| --- | --- |
| ONc1c(/C=N/[C@H]2CCCO2)ncc2ccccc12 | 0.0 |
| ONc1c(/C=N\[C@H]2CCCO2)ncc2ccccc12 | 25.6 |